Reaction enthalpies from bond strengths, calculated (isolated molecules, 298.15 K, bond dissociation enthalpies in kJ/mol, ±2 kJ/mol):

CC(C)(CN)CC(N)=O + bromine (BrBr) -> NC(=O)CBr + CC(C)(Br)CN: ΔH -25.5 kJ/mol
  broken: C-C in CC(C)(CN)CC(N)=O 362.1, Br-Br in bromine (BrBr) 192.5
  formed: C-Br in NC(=O)CBr 277.2, C-Br in CC(C)(Br)CN 302.9